Computed deprotonation enthalpies (gas phase, 298.15 K, ±0.02 eV)

**C=Cc1cocc1C(=O)O**

| ion formed | atom | deprotonation enthalpy (eV) |
| --- | --- | --- |
| C=Cc1cocc1C(=O)[O-] | O | 14.673 |

**C=Cc1cocc1C(N)=O**

| ion formed | atom | deprotonation enthalpy (eV) |
| --- | --- | --- |
| C=Cc1cocc1C([NH-])=O | N | 15.284 |